Reaction enthalpies from bond strengths (computed, gas phase, 298.15 K, bond dissociation enthalpies in kcal/mol, ±0.5 kcal/mol)

COCC(C)(C)NC(C)=O + Cl -> CCl + CC(=O)NC(C)(C)CO: ΔH -3.8 kcal/mol
  broken: C-O in COCC(C)(C)NC(C)=O 83.3, Cl-H in Cl 103.0
  formed: C-Cl in CCl 83.6, O-H in CC(=O)NC(C)(C)CO 106.5

CSC(C)(C)CC(C)=O + [H][H] -> C + CC(=O)CC(C)(C)S: ΔH -15.9 kcal/mol
  broken: C-S in CSC(C)(C)CC(C)=O 72.5, H-H in [H][H] 104.1
  formed: C-H in C 104.7, S-H in CC(=O)CC(C)(C)S 87.8

CSC(C)(C)CCN + S -> NS + CCC(C)(C)SC: ΔH 8.3 kcal/mol
  broken: N-C in CSC(C)(C)CCN 84.8, S-H in S 90.9
  formed: N-S in NS 66.6, C-H in CCC(C)(C)SC 100.8